## Proton affinities (calculated, gas phase, 298.15 K, ±2 kJ/mol)

### C#Cc1cc2cccc(C#N)c2[nH]1

ion formed,atom,proton affinity (kJ/mol)
C#Cc1cc2cccc(C#[NH+])c2[nH]1,N,820.1

### CC(=O)CS(=O)(=O)NCC(=O)O

ion formed,atom,proton affinity (kJ/mol)
CC(=[OH+])CS(=O)(=O)NCC(=O)O,O,867.5
CC(=O)CS(=O)(=O)NCC(O)=[OH+],O,857.8
CC(=O)CS(=O)(=[OH+])NCC(=O)O,O,851.7